Reaction enthalpies from bond strengths, calculated (isolated molecules, 298.15 K, bond dissociation enthalpies in kJ/mol, ±3 kJ/mol)

O=C(O)CNS(=O)(=O)c1cccc(Br)c1 + Cl -> O=S(=O)(NCCl)c1cccc(Br)c1 + O=CO
Broken: C-C in O=C(O)CNS(=O)(=O)c1cccc(Br)c1 367.9, Cl-H in Cl 431.1
Formed: C-Cl in O=S(=O)(NCCl)c1cccc(Br)c1 336.4, C-H in O=CO 411.6
ΔH = 799.0 - 748.0 = 51.0 kJ/mol

O=C(O)CNS(=O)(=O)c1cccc(C(=O)O)c1 + [H][H] -> O + O=CCNS(=O)(=O)c1cccc(C(=O)O)c1
Broken: O-C in O=C(O)CNS(=O)(=O)c1cccc(C(=O)O)c1 462.1, H-H in [H][H] 435.4
Formed: O-H in O 496.4, C-H in O=CCNS(=O)(=O)c1cccc(C(=O)O)c1 375.9
ΔH = 897.5 - 872.3 = 25.2 kJ/mol

O=C(O)CNS(=O)(=O)c1cccc(CO)c1 + ClCl -> O=C(O)CNS(=O)(=O)c1cc(Cl)cc(CO)c1 + Cl
Broken: C-H in O=C(O)CNS(=O)(=O)c1cccc(CO)c1 474.1, Cl-Cl in ClCl 242.0
Formed: C-Cl in O=C(O)CNS(=O)(=O)c1cc(Cl)cc(CO)c1 388.2, H-Cl in Cl 431.1
ΔH = 716.1 - 819.3 = -103.2 kJ/mol

O=C(O)CNS(=O)(=O)c1cccc([N+](=O)[O-])c1 + F -> O=C(O)CNS(=O)(=O)c1cccc(F)c1 + O=[NH+][O-]
Broken: C-N in O=C(O)CNS(=O)(=O)c1cccc([N+](=O)[O-])c1 294.4, F-H in F 570.3
Formed: C-F in O=C(O)CNS(=O)(=O)c1cccc(F)c1 527.5, N-H in O=[NH+][O-] 294.5
ΔH = 864.7 - 822.0 = 42.7 kJ/mol